Computed conformers (gas phase, atoms numbered as in the SMILES, hydrogens last, from a machine-learned potential, ±0.004 eV):

C[S@@](=O)C[SiH2]CN

{"conformer": "1", "shape": "C1-S2-C4-Si5 -171°; S2-C4-Si5-C6 61°; C4-Si5-C6-N7 39°; Si5-C6-N7-H17 -79°; hydrogen bond N7-H···O3 2.16 Å", "relative_energy_ev": 0.000}
{"conformer": "2", "shape": "C1-S2-C4-Si5 -52°; S2-C4-Si5-C6 -49°; C4-Si5-C6-N7 67°; Si5-C6-N7-H17 -74°; hydrogen bond N7-H···O3 2.02 Å", "relative_energy_ev": 0.001}
{"conformer": "3", "shape": "C1-S2-C4-Si5 -67°; S2-C4-Si5-C6 -56°; C4-Si5-C6-N7 -37°; Si5-C6-N7-H17 79°; hydrogen bond N7-H···O3 2.17 Å", "relative_energy_ev": 0.015}
{"conformer": "4", "shape": "C1-S2-C4-Si5 -95°; S2-C4-Si5-C6 58°; C4-Si5-C6-N7 56°; Si5-C6-N7-H17 61°", "relative_energy_ev": 0.034}
{"conformer": "5", "shape": "C1-S2-C4-Si5 -82°; S2-C4-Si5-C6 -79°; C4-Si5-C6-N7 -61°; Si5-C6-N7-H17 169°", "relative_energy_ev": 0.053}

O=C(Cc1ccncc1)NO

{"conformer": "1", "shape": "O1-C2-C3-C4 -171°; C2-C3-C4-C5 89°; O1-C2-N10-O11 10°; C2-N10-O11-H19 -5°; hydrogen bond O11-H···O1 1.95 Å", "relative_energy_ev": 0.000}
{"conformer": "2", "shape": "O1-C2-C3-C4 77°; C2-C3-C4-C5 122°; O1-C2-N10-O11 -11°; C2-N10-O11-H19 4°; hydrogen bond O11-H···O1 1.96 Å", "relative_energy_ev": 0.026}
{"conformer": "3", "shape": "O1-C2-C3-C4 72°; C2-C3-C4-C5 117°; O1-C2-N10-O11 -11°; C2-N10-O11-H19 4°; hydrogen bond O11-H···O1 1.96 Å", "relative_energy_ev": 0.027}
{"conformer": "4", "shape": "O1-C2-C3-C4 61°; C2-C3-C4-C5 115°; O1-C2-N10-O11 11°; C2-N10-O11-H19 -6°; hydrogen bond O11-H···O1 1.95 Å", "relative_energy_ev": 0.037}
{"conformer": "5", "shape": "O1-C2-C3-C4 -113°; C2-C3-C4-C5 58°; O1-C2-N10-O11 -159°; C2-N10-O11-H19 -112°", "relative_energy_ev": 0.081}